**Computed reaction enthalpies from bond strengths (isolated molecules, 298.15 K, bond dissociation enthalpies in kcal/mol, ±0.6 kcal/mol)**

CC(C)c1ccc2cc(C(C)C)oc2c1 + hydrogen ([H][H]) -> CC(C)c1cc2ccccc2o1 + propane (CCC)
Broken: C-C in CC(C)c1ccc2cc(C(C)C)oc2c1 100.8, H-H in hydrogen ([H][H]) 104.1
Formed: C-H in CC(C)c1cc2ccccc2o1 112.7, C-H in propane (CCC) 98.4
ΔH = 204.9 - 211.1 = -6.2 kcal/mol